# Computed reaction enthalpies from bond strengths (gas phase, 298.15 K, bond dissociation enthalpies in kcal/mol, ±0.6 kcal/mol)

O=CC1=CC1c1ccc(C(F)(F)F)cc1 + C (methane) -> Cc1ccc(C2C=C2C=O)cc1 + FC(F)F (fluoroform): ΔH 5.7 kcal/mol
  broken: C-C in O=CC1=CC1c1ccc(C(F)(F)F)cc1 111.1, C-H in C (methane) 104.7
  formed: C-C in Cc1ccc(C2C=C2C=O)cc1 103.5, C-H in FC(F)F (fluoroform) 106.6